# Deprotonation enthalpies, computed (isolated molecules, 298.15 K, from a machine-learned potential, ±0.4 kcal/mol)

## C#CC(C)C#N

ion formed	atom	deprotonation enthalpy (kcal/mol)
C#C[C-](C)C#N	C	352.6
[C-]#CC(C)C#N	C	367.7

## C=C(C)C(C#N)CC#N

ion formed	atom	deprotonation enthalpy (kcal/mol)
C=C(C)[C-](C#N)CC#N	C	342.8
C=C(C)C(C#N)[CH-]C#N	C	357.9